Reaction thermochemistry, calculated (isolated molecules, 298.15 K, from a machine-learned potential, ±0.5 kcal/mol)

| reaction | type | heat of reaction (kcal/mol) | ΔG (kcal/mol) |
| --- | --- | --- | --- |
| CC(Cl)CS + methylamine, CN ⇌ NCC(Cl)CS + methane, C | reverse of the exchange of groups with methane | -5.8 | -3.7 |